# Isomers, calculated (gas phase, 298.15 K, ±0.012 eV)

## C17H32N4

| isomer | enthalpy above the lowest of these (eV) |
| --- | --- |
| C1CC(N[C@H]2NCC[C@H]3CN[C@@H]4NCCC[C@H]4CC[C@@H]32)C1 | 0.000 |
| C1CC(N[C@H]2NCC[C@H]3CN[C@@H]4NCCC[C@@H]4CC[C@@H]32)C1 | 0.125 |
| C1CC(N[C@H]2NCC[C@H]3CN[C@H]4NCCC[C@H]4CC[C@@H]32)C1 | 0.136 |
| C1CC(N[C@H]2NCC[C@@H]3CN[C@H]4NCCC[C@H]4CC[C@@H]32)C1 | 0.179 |

## C12H15NO2

| isomer | enthalpy above the lowest of these (eV) |
| --- | --- |
| COCc1cccc(/C=C\NC(C)=O)c1 | 0.000 |
| COCc1cccc(/C=C/NC(C)=O)c1 | 0.019 |